# Bond dissociation enthalpies, calculated (gas phase, 298.15 K, ±3 kJ/mol)

## NC(=O)CNC(=O)c1cccc(Br)c1

{"bond": "C-N", "radicals_formed": "[NH2] (amino radical) + O=[C]CNC(=O)c1cccc(Br)c1", "bond_dissociation_enthalpy_kj_per_mol": 426.3}
{"bond": "C-C", "radicals_formed": "N[C]=O + [CH2]NC(=O)c1cccc(Br)c1", "bond_dissociation_enthalpy_kj_per_mol": 342.9}
{"bond": "C-N", "radicals_formed": "[CH2]C(N)=O + [NH]C(=O)c1cccc(Br)c1", "bond_dissociation_enthalpy_kj_per_mol": 388.9}
{"bond": "C-N", "radicals_formed": "[NH]CC(N)=O + O=[C]c1cccc(Br)c1", "bond_dissociation_enthalpy_kj_per_mol": 401.8}
{"bond": "C-C", "radicals_formed": "NC(=O)CN[C]=O + Brc1c[c]ccc1", "bond_dissociation_enthalpy_kj_per_mol": 426.2}
{"bond": "C-Br", "radicals_formed": "NC(=O)CNC(=O)c1c[c]ccc1 + [Br] (bromine atom)", "bond_dissociation_enthalpy_kj_per_mol": 341.9}
{"bond": "N-H", "radicals_formed": "[NH]C(=O)CNC(=O)c1cccc(Br)c1 + [H] (hydrogen atom)", "bond_dissociation_enthalpy_kj_per_mol": 477.6}
{"bond": "C-H", "radicals_formed": "NC(=O)[CH]NC(=O)c1cccc(Br)c1 + [H] (hydrogen atom)", "bond_dissociation_enthalpy_kj_per_mol": 353.7}
{"bond": "N-H", "radicals_formed": "NC(=O)C[N]C(=O)c1cccc(Br)c1 + [H] (hydrogen atom)", "bond_dissociation_enthalpy_kj_per_mol": 448.3}
{"bond": "C-H", "radicals_formed": "NC(=O)CNC(=O)c1[c]ccc(Br)c1 + [H] (hydrogen atom)", "bond_dissociation_enthalpy_kj_per_mol": 467.1}
{"bond": "C-H", "radicals_formed": "NC(=O)CNC(=O)c1c[c]cc(Br)c1 + [H] (hydrogen atom)", "bond_dissociation_enthalpy_kj_per_mol": 473.3}
{"bond": "C-H", "radicals_formed": "NC(=O)CNC(=O)c1cc[c]c(Br)c1 + [H] (hydrogen atom)", "bond_dissociation_enthalpy_kj_per_mol": 478.4}
{"bond": "C-H", "radicals_formed": "NC(=O)CNC(=O)c1[c]c(Br)ccc1 + [H] (hydrogen atom)", "bond_dissociation_enthalpy_kj_per_mol": 469.4}

## NC(=O)CNC(=O)c1cccc(C(=O)O)c1

{"bond": "C-N", "radicals_formed": "[NH2] (amino radical) + O=[C]CNC(=O)c1cccc(C(=O)O)c1", "bond_dissociation_enthalpy_kj_per_mol": 425.2}
{"bond": "C-C", "radicals_formed": "N[C]=O + [CH2]NC(=O)c1cccc(C(=O)O)c1", "bond_dissociation_enthalpy_kj_per_mol": 342.2}
{"bond": "C-N", "radicals_formed": "[CH2]C(N)=O + [NH]C(=O)c1cccc(C(=O)O)c1", "bond_dissociation_enthalpy_kj_per_mol": 390.4}
{"bond": "C-N", "radicals_formed": "[NH]CC(N)=O + O=[C]c1cccc(C(=O)O)c1", "bond_dissociation_enthalpy_kj_per_mol": 403.7}
{"bond": "C-C", "radicals_formed": "NC(=O)CN[C]=O + O=C(O)c1c[c]ccc1", "bond_dissociation_enthalpy_kj_per_mol": 429.3}
{"bond": "C-C", "radicals_formed": "NC(=O)CNC(=O)c1c[c]ccc1 + O=[C]O", "bond_dissociation_enthalpy_kj_per_mol": 447.4}
{"bond": "C-O", "radicals_formed": "NC(=O)CNC(=O)c1cccc([C]=O)c1 + [OH] (hydroxyl radical)", "bond_dissociation_enthalpy_kj_per_mol": 461.0}
{"bond": "N-H", "radicals_formed": "[NH]C(=O)CNC(=O)c1cccc(C(=O)O)c1 + [H] (hydrogen atom)", "bond_dissociation_enthalpy_kj_per_mol": 475.8}
{"bond": "C-H", "radicals_formed": "NC(=O)[CH]NC(=O)c1cccc(C(=O)O)c1 + [H] (hydrogen atom)", "bond_dissociation_enthalpy_kj_per_mol": 354.4}
{"bond": "N-H", "radicals_formed": "NC(=O)C[N]C(=O)c1cccc(C(=O)O)c1 + [H] (hydrogen atom)", "bond_dissociation_enthalpy_kj_per_mol": 449.5}
{"bond": "C-H", "radicals_formed": "NC(=O)CNC(=O)c1[c]ccc(C(=O)O)c1 + [H] (hydrogen atom)", "bond_dissociation_enthalpy_kj_per_mol": 467.3}
{"bond": "C-H", "radicals_formed": "NC(=O)CNC(=O)c1c[c]cc(C(=O)O)c1 + [H] (hydrogen atom)", "bond_dissociation_enthalpy_kj_per_mol": 474.3}
{"bond": "C-H", "radicals_formed": "NC(=O)CNC(=O)c1cc[c]c(C(=O)O)c1 + [H] (hydrogen atom)", "bond_dissociation_enthalpy_kj_per_mol": 477.9}
{"bond": "O-H", "radicals_formed": "NC(=O)CNC(=O)c1cccc(C([O])=O)c1 + [H] (hydrogen atom)", "bond_dissociation_enthalpy_kj_per_mol": 461.7}
{"bond": "C-H", "radicals_formed": "NC(=O)CNC(=O)c1[c]c(C(=O)O)ccc1 + [H] (hydrogen atom)", "bond_dissociation_enthalpy_kj_per_mol": 472.8}